Bond dissociation enthalpies, calculated (gas phase, 298.15 K, some bonds left out, ±2 kJ/mol)

CN(c1nnon1)c1onnc1NC(=O)c1nsc(C=NO)n1:

| bond | radicals formed | bond dissociation enthalpy (kJ/mol) |
| --- | --- | --- |
| N-O | CN(c1nnon1)c1onnc1NC(=O)c1nsc(C=[N])n1 + [OH] (hydroxyl radical) | 280 |
| C-N | [CH3] (methyl radical) + O=C(Nc1nnoc1[N]c1nnon1)c1nsc(C=NO)n1 | 287 |
| O-H | CN(c1nnon1)c1onnc1NC(=O)c1nsc(C=N[O])n1 + [H] (hydrogen atom) | 354 |
| C-N | CN(c1nnon1)c1onnc1[NH] + O=[C]c1nsc(C=NO)n1 | 355 |
| C-N | C[N]c1onnc1NC(=O)c1nsc(C=NO)n1 + [c]1nnon1 | 396 |
| C-H | [CH2]N(c1nnon1)c1onnc1NC(=O)c1nsc(C=NO)n1 + [H] (hydrogen atom) | 407 |
| C-C | CN(c1nnon1)c1onnc1N[C]=O + ON=Cc1n[c]ns1 | 439 |
| C-C | CN(c1nnon1)c1onnc1NC(=O)c1n[c]sn1 + [CH]=NO | 480 |
| C-N | CN(c1nnon1)c1[c]nno1 + [NH]C(=O)c1nsc(C=NO)n1 | 511 |

O=C(O)C(C(=O)O)c1ccc(F)cc1:

| bond | radicals formed | bond dissociation enthalpy (kJ/mol) |
| --- | --- | --- |
| C-C | O=[C]O + O=C(O)[CH]c1ccc(F)cc1 | 300 |
| C-H | O=C(O)[C](C(=O)O)c1ccc(F)cc1 + [H] (hydrogen atom) | 368 |
| C-C | O=C(O)[CH]C(=O)O + Fc1cc[c]cc1 | 393 |
| C-O | O=[C]C(C(=O)O)c1ccc(F)cc1 + [OH] (hydroxyl radical) | 456 |
| O-H | [O]C(=O)C(C(=O)O)c1ccc(F)cc1 + [H] (hydrogen atom) | 462 |
| C-H | O=C(O)C(C(=O)O)c1[c]cc(F)cc1 + [H] (hydrogen atom) | 475 |
| C-H | O=C(O)C(C(=O)O)c1c[c]c(F)cc1 + [H] (hydrogen atom) | 483 |
| C-F | O=C(O)C(C(=O)O)c1cc[c]cc1 + [F] (fluorine atom) | 531 |

CCNc1cccc(C(=O)OC)c1:

| bond | radicals formed | bond dissociation enthalpy (kJ/mol) |
| --- | --- | --- |
| C-N | [CH2]C (ethyl radical) + COC(=O)c1cccc([NH])c1 | 310 |
| C-C | [CH3] (methyl radical) + [CH2]Nc1cccc(C(=O)OC)c1 | 340 |
| C-O | CCNc1cccc(C([O])=O)c1 + [CH3] (methyl radical) | 364 |
| N-H | CC[N]c1cccc(C(=O)OC)c1 + [H] (hydrogen atom) | 373 |
| C-H | C[CH]Nc1cccc(C(=O)OC)c1 + [H] (hydrogen atom) | 380 |
| C-H | [CH2]OC(=O)c1cccc(NCC)c1 + [H] (hydrogen atom) | 414 |
| C-O | CCNc1cccc([C]=O)c1 + C[O] (methoxy radical) | 419 |
| C-N | CC[NH] + COC(=O)c1c[c]ccc1 | 423 |
| C-H | [CH2]CNc1cccc(C(=O)OC)c1 + [H] (hydrogen atom) | 427 |
| C-C | CCNc1c[c]ccc1 + CO[C]=O | 451 |
| C-H | CCNc1c[c]cc(C(=O)OC)c1 + [H] (hydrogen atom) | 471 |
| C-H | CCNc1[c]ccc(C(=O)OC)c1 + [H] (hydrogen atom) | 472 |
| C-H | CCNc1[c]c(C(=O)OC)ccc1 + [H] (hydrogen atom) | 476 |
| C-H | CCNc1cc[c]c(C(=O)OC)c1 + [H] (hydrogen atom) | 480 |

C1CCC2SCNCC2NC1:

| bond | radicals formed | bond dissociation enthalpy (kJ/mol) |
| --- | --- | --- |
| C-H | C1CC[C]2SCNCC2NC1 + [H] (hydrogen atom) | 377 |
| C-H | [CH]1NCC2NCCCCC2S1 + [H] (hydrogen atom) | 377 |
| C-H | C1CCC2SCNC[C]2NC1 + [H] (hydrogen atom) | 382 |
| C-H | [CH]1CCCC2SCNCC2N1 + [H] (hydrogen atom) | 384 |
| N-H | C1CCC2SCNCC2[N]C1 + [H] (hydrogen atom) | 389 |
| C-H | [CH]1NCSC2CCCCNC12 + [H] (hydrogen atom) | 394 |
| N-H | C1CCC2SC[N]CC2NC1 + [H] (hydrogen atom) | 397 |
| C-H | [CH]1CCCNC2CNCSC12 + [H] (hydrogen atom) | 397 |
| C-H | [CH]1CCNC2CNCSC2C1 + [H] (hydrogen atom) | 398 |
| C-H | [CH]1CCC2SCNCC2NC1 + [H] (hydrogen atom) | 412 |

CCC1CC(OC)C(=O)O1:

| bond | radicals formed | bond dissociation enthalpy (kJ/mol) |
| --- | --- | --- |
| C-O | CCC1C[CH]C(=O)O1 + C[O] (methoxy radical) | 333 |
| C-O | CCC1CC([O])C(=O)O1 + [CH3] (methyl radical) | 355 |
| C-H | CCC1C[C](OC)C(=O)O1 + [H] (hydrogen atom) | 362 |
| C-C | [CH2]C (ethyl radical) + COC1C[CH]OC1=O | 376 |
| C-C | [CH3] (methyl radical) + [CH2]C1CC(OC)C(=O)O1 | 382 |
| C-H | CC[C]1CC(OC)C(=O)O1 + [H] (hydrogen atom) | 405 |
| C-H | [CH2]OC1CC(CC)OC1=O + [H] (hydrogen atom) | 407 |
| C-H | C[CH]C1CC(OC)C(=O)O1 + [H] (hydrogen atom) | 419 |
| C-H | CCC1[CH]C(OC)C(=O)O1 + [H] (hydrogen atom) | 422 |
| C-H | [CH2]CC1CC(OC)C(=O)O1 + [H] (hydrogen atom) | 426 |

CS(=O)COC=CC=O:

| bond | radicals formed | bond dissociation enthalpy (kJ/mol) |
| --- | --- | --- |
| C-S | C[S]=O + [CH2]OC=CC=O | 208 |
| C-S | [CH3] (methyl radical) + O=CC=COC[S]=O | 235 |
| C-O | [CH2]S(C)=O + [O]C=CC=O | 269 |
| C-H | CS(=O)COC=C[C]=O + [H] (hydrogen atom) | 376 |
| C-H | CS(=O)[CH]OC=CC=O + [H] (hydrogen atom) | 410 |
| C-C | [CH]=COCS(C)=O + [CH]=O (formyl radical) | 421 |
| C-H | [CH2]S(=O)COC=CC=O + [H] (hydrogen atom) | 430 |
| C-H | CS(=O)CO[C]=CC=O + [H] (hydrogen atom) | 465 |
| C-H | CS(=O)COC=[C]C=O + [H] (hydrogen atom) | 481 |

C=C(C)C=CC1CC1C=O:

| bond | radicals formed | bond dissociation enthalpy (kJ/mol) |
| --- | --- | --- |
| C-H | C=C(C)C=CC1CC1[C]=O + [H] (hydrogen atom) | 375 |
| C-C | C=[C]C=CC1CC1C=O + [CH3] (methyl radical) | 380 |
| C-H | [CH2]C(=C)C=CC1CC1C=O + [H] (hydrogen atom) | 380 |
| C-H | C=C(C)C=C[C]1CC1C=O + [H] (hydrogen atom) | 381 |
| C-C | C=C(C)C=CC1[CH]C1 + [CH]=O (formyl radical) | 397 |
| C-H | C=C(C)[C]=CC1CC1C=O + [H] (hydrogen atom) | 435 |
| C-H | C=C(C)C=CC1C[C]1C=O + [H] (hydrogen atom) | 435 |
| C-H | C=C(C)C=[C]C1CC1C=O + [H] (hydrogen atom) | 449 |
| C-H | C=C(C)C=CC1[CH]C1C=O + [H] (hydrogen atom) | 463 |
| C-C | [CH]=CC(=C)C + O=CC1[CH]C1 | 467 |
| C-H | [CH]=C(C)C=CC1CC1C=O + [H] (hydrogen atom) | 473 |
| C-C | C=[C]C + [CH]=CC1CC1C=O | 478 |